## Conformers, calculated (isolated molecules, atoms numbered as in the SMILES, hydrogens last, from a machine-learned potential, ±0.1 kcal/mol)

### O[C@H]([C@H](O)C[C@@H]1CO1)[C@@H]1CO1

conformer: shape | relative energy (kcal/mol)
- 1: H12-O1-C2-C3 41°; O1-C2-C3-O4 -55°; C2-C3-O4-H15 -177°; C2-C3-C5-C6 -174°; C3-C5-C6-C7 36°; hydrogen bond O1-H···O4 2.13 Å; hydrogen bond O4-H···O8 1.97 Å | 0.00
- 2: H12-O1-C2-C3 -46°; O1-C2-C3-O4 57°; C2-C3-O4-H15 -163°; C2-C3-C5-C6 178°; C3-C5-C6-C7 28°; hydrogen bond O1-H···O4 2.18 Å; hydrogen bond O4-H···O8 1.89 Å | 0.25
- 3: H12-O1-C2-C3 161°; O1-C2-C3-O4 -54°; C2-C3-O4-H15 50°; C2-C3-C5-C6 -169°; C3-C5-C6-C7 -93°; hydrogen bond O1-H···O11 2.12 Å; hydrogen bond O4-H···O1 2.23 Å | 0.85
- 4: H12-O1-C2-C3 -57°; O1-C2-C3-O4 179°; C2-C3-O4-H15 37°; C2-C3-C5-C6 -79°; C3-C5-C6-C7 151°; hydrogen bond O1-H···O8 1.85 Å; hydrogen bond O4-H···O11 1.93 Å | 0.93
- 5: H12-O1-C2-C3 -80°; O1-C2-C3-O4 163°; C2-C3-O4-H15 51°; C2-C3-C5-C6 54°; C3-C5-C6-C7 20°; hydrogen bond O1-H···O8 2.03 Å; hydrogen bond O4-H···O11 2.05 Å | 1.08

### O[C@H]([C@H]1CO1)[C@H](O)C[C@@H]1CO1

- 1: H12-O1-C2-C3 162°; O1-C2-C3-C4 90°; O1-C2-C6-O7 -53°; C2-C6-O7-H18 -87°; C2-C6-C8-C9 54°; hydrogen bond O1-H···O7 2.17 Å; hydrogen bond O7-H···O11 1.99 Å | 0.00
- 2: H12-O1-C2-C3 162°; O1-C2-C3-C4 91°; O1-C2-C6-O7 -51°; C2-C6-O7-H18 -173°; C2-C6-C8-C9 -177°; hydrogen bond O1-H···O7 2.08 Å; hydrogen bond O7-H···O11 1.94 Å | 0.44
- 3: H12-O1-C2-C3 81°; O1-C2-C3-C4 95°; O1-C2-C6-O7 53°; C2-C6-O7-H18 -164°; C2-C6-C8-C9 180°; hydrogen bond O1-H···O7 2.14 Å; hydrogen bond O7-H···O11 1.90 Å | 0.49
- 4: H12-O1-C2-C3 -46°; O1-C2-C3-C4 -28°; O1-C2-C6-O7 -174°; C2-C6-O7-H18 -174°; C2-C6-C8-C9 -174°; hydrogen bond O1-H···O5 2.24 Å; hydrogen bond O7-H···O11 1.97 Å | 0.89

### O[C@H]([C@@H](O)C[C@H]1CO1)[C@H]1CO1

- 1: H12-O1-C2-C3 34°; O1-C2-C3-O4 -49°; C2-C3-O4-H15 -57°; C2-C3-C5-C6 177°; C3-C5-C6-C7 -143°; hydrogen bond O1-H···O4 2.13 Å; hydrogen bond O4-H···O11 2.08 Å | 0.00
- 2: H12-O1-C2-C3 33°; O1-C2-C3-O4 -49°; C2-C3-O4-H15 -54°; C2-C3-C5-C6 77°; C3-C5-C6-C7 -144°; hydrogen bond O1-H···O4 2.12 Å; hydrogen bond O4-H···O11 2.03 Å | 0.30
- 3: H12-O1-C2-C3 42°; O1-C2-C3-O4 -48°; C2-C3-O4-H15 158°; C2-C3-C5-C6 -179°; C3-C5-C6-C7 -26°; hydrogen bond O1-H···O4 2.11 Å; hydrogen bond O4-H···O8 1.88 Å | 0.52
- 4: H12-O1-C2-C3 87°; O1-C2-C3-O4 47°; C2-C3-O4-H15 -41°; C2-C3-C5-C6 176°; C3-C5-C6-C7 -147°; hydrogen bond O1-H···O11 2.09 Å; hydrogen bond O4-H···O1 2.13 Å | 1.04
- 5: H12-O1-C2-C3 46°; O1-C2-C3-O4 -46°; C2-C3-O4-H15 110°; C2-C3-C5-C6 -63°; C3-C5-C6-C7 -134°; hydrogen bond O1-H···O4 2.19 Å; hydrogen bond O4-H···O8 1.96 Å | 1.59

### O[C@H]([C@@H](O)C[C@@H]1CO1)[C@H]1CO1

- 1: H12-O1-C2-C3 179°; O1-C2-C3-O4 54°; C2-C3-O4-H15 -44°; C2-C3-C5-C6 -62°; C3-C5-C6-C7 154°; hydrogen bond O4-H···O1 2.14 Å | 0.00
- 2: H12-O1-C2-C3 90°; O1-C2-C3-O4 171°; C2-C3-O4-H15 162°; C2-C3-C5-C6 171°; C3-C5-C6-C7 132°; hydrogen bond O1-H···O11 2.11 Å; hydrogen bond O4-H···O8 2.01 Å | 0.01
- 3: H12-O1-C2-C3 43°; O1-C2-C3-O4 -50°; C2-C3-O4-H15 152°; C2-C3-C5-C6 177°; C3-C5-C6-C7 132°; hydrogen bond O1-H···O4 2.12 Å; hydrogen bond O4-H···O8 1.94 Å | 0.75
- 4: H12-O1-C2-C3 34°; O1-C2-C3-O4 -51°; C2-C3-O4-H15 -55°; C2-C3-C5-C6 61°; C3-C5-C6-C7 132°; hydrogen bond O1-H···O4 2.16 Å; hydrogen bond O4-H···O11 2.04 Å | 0.76
- 5: H12-O1-C2-C3 32°; O1-C2-C3-O4 -49°; C2-C3-O4-H15 -55°; C2-C3-C5-C6 -180°; C3-C5-C6-C7 -92°; hydrogen bond O1-H···O4 2.13 Å; hydrogen bond O4-H···O11 2.04 Å | 1.12

### O[C@H](C[C@H]1CO1)[C@H](O)OC(F)(F)F

- 1: H14-O1-C2-C3 -34°; O1-C2-C3-C4 67°; C2-C3-C4-C5 -131°; O1-C2-C7-O8 48°; C2-C7-O8-H22 -41°; hydrogen bond O1-H···O6 1.96 Å; hydrogen bond O8-H···O1 2.08 Å | 0.00
- 2: H14-O1-C2-C3 173°; O1-C2-C3-C4 -53°; C2-C3-C4-C5 -143°; O1-C2-C7-O8 -53°; C2-C7-O8-H22 168° | 0.34
- 3: H14-O1-C2-C3 -170°; O1-C2-C3-C4 -175°; C2-C3-C4-C5 -131°; O1-C2-C7-O8 57°; C2-C7-O8-H22 -42°; hydrogen bond O8-H···O1 2.28 Å | 0.82
- 4: H14-O1-C2-C3 -169°; O1-C2-C3-C4 64°; C2-C3-C4-C5 90°; O1-C2-C7-O8 53°; C2-C7-O8-H22 -40°; hydrogen bond O8-H···O1 2.23 Å | 1.13
- 5: H14-O1-C2-C3 175°; O1-C2-C3-C4 64°; C2-C3-C4-C5 95°; O1-C2-C7-O8 -56°; C2-C7-O8-H22 169° | 1.46

### O[C@@H](C[C@H]1CO1)[C@H](O)OC(F)(F)F

- 1: H14-O1-C2-C3 49°; O1-C2-C3-C4 -66°; C2-C3-C4-C5 -33°; O1-C2-C7-O8 47°; C2-C7-O8-H22 -40°; hydrogen bond O1-H···O6 1.95 Å; hydrogen bond O8-H···O1 2.08 Å | 0.00
- 2: H14-O1-C2-C3 -36°; O1-C2-C3-C4 58°; C2-C3-C4-C5 -120°; O1-C2-C7-O8 49°; C2-C7-O8-H22 -41°; hydrogen bond O1-H···O6 1.92 Å; hydrogen bond O8-H···O1 2.14 Å | 0.41
- 3: H14-O1-C2-C3 -58°; O1-C2-C3-C4 -66°; C2-C3-C4-C5 -143°; O1-C2-C7-O8 54°; C2-C7-O8-H22 -38°; hydrogen bond O8-H···O1 2.22 Å | 0.64
- 4: H14-O1-C2-C3 -178°; O1-C2-C3-C4 -138°; C2-C3-C4-C5 -121°; O1-C2-C7-O8 -169°; C2-C7-O8-H22 -22°; hydrogen bond O8-H···O6 1.84 Å | 1.33